Calculated positions (Å) and forces (kcal/mol/Å, ±0.2), a distorted molecule. Atoms in the order of the SMILES, hydrogens last

# CCN(C)/C=C\C(F)(F)F

Energy above the relaxed shape: 6.4 kcal/mol

{"atoms": ["C", "C", "N", "C", "C", "C", "C", "F", "F", "F", "H", "H", "H", "H", "H", "H", "H", "H", "H", "H"],
 "positions": [[-0.584, 1.892, -1.685], [0.594, 0.925, -1.556], [0.499, -0.098, -0.503], [-0.503, -1.151, -0.782], [0.893, 0.248, 0.728], [0.675, -0.353, 1.922], [-0.232, -1.39, 2.352], [0.089, -2.637, 1.972], [-1.484, -1.162, 1.906], [-0.328, -1.376, 3.704], [-1.495, 1.314, -1.907], [-0.425, 2.608, -2.47], [-0.789, 2.387, -0.711], [0.813, 0.436, -2.503], [1.497, 1.517, -1.325], [-1.475, -0.868, -0.527], [-0.405, -1.381, -1.861], [-0.242, -1.991, -0.198], [1.622, 1.018, 0.725], [1.254, 0.11, 2.748]],
 "forces": [[-18.5, -26.1, 26.9], [23.2, 13.0, 10.2], [-29.7, 5.8, -42.2], [49.7, 15.9, -22.7], [-4.8, -32.3, 14.5], [41.1, 41.2, 18.7], [-20.8, 4.8, 13.5], [-1.3, -3.2, 4.4], [-7.5, -8.2, -3.0], [4.5, -9.4, -9.9], [5.3, 6.6, -2.6], [2.8, 8.2, -5.5], [7.2, -1.9, -15.3], [-5.1, -3.3, -0.7], [-6.3, -5.0, -1.6], [-35.8, 13.3, 4.6], [-5.4, 0.1, 15.6], [5.3, -23.8, 8.2], [8.9, 17.6, 1.4], [-12.9, -13.4, -14.5]]}

Bond to hydrogen, length, relaxed length, force on H away from its neighbour:
C1–H11 1.101 1.088 -7.3
C1–H12 1.074 1.090 9.9
C1–H13 1.112 1.089 -15.6
C2–H14 1.088 1.091 1.1
C2–H15 1.104 1.090 -8.2
C4–H16 1.044 1.090 38.1
C4–H17 1.108 1.088 -15.7
C4–H18 1.056 1.085 24.8
C5–H19 1.060 1.083 18.9
C6–H20 1.110 1.077 -23.1